Calculated positions (Å), relaxed molecules. Atoms in the order of the SMILES, hydrogens last

25
C8H14O2Si
O 1.218 0.287 0.963
C 0.080 0.513 0.543
C -0.507 1.842 0.630
C 0.177 2.887 1.171
O 1.419 2.760 1.650
Si -0.538 4.620 1.310
C -0.749 -0.585 -0.074
C -0.021 -1.901 -0.197
C -0.726 -3.063 -0.931
C 0.646 -3.455 -1.524
C 1.135 -2.023 -1.213
H -1.508 2.002 0.259
H 1.669 1.813 1.521
H -0.565 5.022 2.727
H 0.301 5.558 0.544
H -1.905 4.586 0.760
H -1.657 -0.691 0.530
H -1.086 -0.239 -1.056
H 0.324 -2.228 0.784
H -1.260 -3.797 -0.332
H -1.393 -2.682 -1.706
H 0.674 -3.792 -2.558
H 1.150 -4.188 -0.897
H 2.146 -1.888 -0.842
H 0.973 -1.359 -2.064

Bonds of each atom but hydrogen, with their lengths:
O1: C2 1.234
C2: O1 1.234, C3 1.455, C7 1.508
C3: C2 1.455, C4 1.361, H12 1.079
C4: C3 1.361, O5 1.337, Si6 1.880
O5: C4 1.337, H13 0.988
Si6: C4 1.880, H14 1.473, H15 1.473, H16 1.474
C7: C2 1.508, C8 1.509, H17 1.096, H18 1.094
C8: C7 1.509, C9 1.545, C11 1.544, H19 1.090
C9: C8 1.545, C10 1.545, H20 1.088, H21 1.091
C10: C9 1.545, C11 1.545, H22 1.088, H23 1.088
C11: C8 1.544, C10 1.545, H24 1.085, H25 1.091

Double bonds: O1=C2, C3=C4

C3=C4 E: C2 and Si6 on opposite sides

SMILES: O=C(/C=C(\O)[SiH3])CC1CCC1

28
C12H14OS
C 3.056 -0.458 0.518
C 2.796 0.849 0.437
C 2.967 1.784 1.596
C 2.301 1.464 -0.851
C 0.852 1.868 -0.734
S 0.314 3.404 -0.626
O 0.092 0.779 -0.707
C -1.323 0.938 -0.516
C -1.918 -0.430 -0.375
C -1.348 -1.362 0.491
C -1.923 -2.616 0.646
C -3.077 -2.948 -0.060
C -3.648 -2.024 -0.925
C -3.064 -0.769 -1.086
H 3.410 -0.898 1.441
H 2.924 -1.111 -0.333
H 3.293 1.249 2.485
H 2.033 2.301 1.821
H 3.702 2.554 1.360
H 2.386 0.741 -1.662
H 2.879 2.353 -1.096
H -1.741 1.477 -1.364
H -1.476 1.547 0.376
H -0.447 -1.105 1.032
H -1.474 -3.334 1.316
H -3.525 -3.924 0.063
H -4.538 -2.277 -1.481
H -3.503 -0.053 -1.767

Bonds of each atom but hydrogen, with their lengths:
C1: C2 1.335, H15 1.082, H16 1.081
C2: C1 1.335, C3 1.499, C4 1.511
C3: C2 1.499, H17 1.088, H18 1.091, H19 1.090
C4: C2 1.511, C5 1.509, H20 1.090, H21 1.088
C5: C4 1.509, S6 1.631, O7 1.328
S6: C5 1.631
O7: C5 1.328, C8 1.437
C8: O7 1.437, C9 1.498, H22 1.088, H23 1.091
C9: C8 1.498, C10 1.394, C14 1.391
C10: C9 1.394, C11 1.388, H24 1.082
C11: C10 1.388, C12 1.393, H25 1.080
C12: C11 1.393, C13 1.389, H26 1.081
C13: C12 1.389, C14 1.394, H27 1.079
C14: C9 1.391, C13 1.394, H28 1.081

Double bonds: C1=C2, C5=S6
Aromatic bonds: C9:C10, C9:C14, C10:C11, C11:C12, C12:C13, C13:C14

SMILES: C=C(C)CC(=S)OCc1ccccc1

16
C3H6BrN3O3
O -1.780 1.274 0.670
C -0.848 0.744 0.103
C -1.068 -0.308 -0.977
N -0.580 -1.618 -0.579
N 0.650 -2.023 -1.022
O 1.445 -1.143 -1.334
O 0.859 -3.220 -1.028
N 0.459 1.043 0.351
C 0.814 1.856 1.451
Br 1.055 0.820 3.111
H -2.142 -0.390 -1.119
H -0.595 -0.005 -1.910
H -1.209 -2.405 -0.575
H 1.162 0.473 -0.095
H 1.763 2.346 1.286
H 0.018 2.557 1.665

Bonds of each atom but hydrogen, with their lengths:
O1: C2 1.213
C2: O1 1.213, C3 1.524, N8 1.364
C3: C2 1.524, N4 1.453, H11 1.086, H12 1.089
N4: C3 1.453, N5 1.369, H13 1.007
N5: N4 1.369, O6 1.226, O7 1.215
O6: N5 1.226
O7: N5 1.215
N8: C2 1.364, C9 1.413, H14 1.009
C9: N8 1.413, Br10 1.972, H15 1.081, H16 1.082
Br10: C9 1.972

Double bonds: O1=C2, N5=O6

SMILES: O=C(CN[N+](=O)[O-])NCBr

14
C5H7ClS
S 2.335 0.569 0.838
C 0.664 -0.016 0.873
C 0.065 0.012 2.069
Cl -1.446 -0.747 2.405
C 0.117 -0.588 -0.377
C -0.139 0.335 -1.544
C -1.288 -0.295 -0.813
H 2.249 1.178 -0.351
H 0.513 0.482 2.929
H 0.518 -1.558 -0.636
H 0.021 1.392 -1.382
H 0.108 -0.021 -2.532
H -1.834 -1.089 -1.299
H -1.881 0.345 -0.179

Bonds of each atom but hydrogen, with their lengths:
S1: C2 1.771, H8 1.339
C2: S1 1.771, C3 1.338, C5 1.479
C3: C2 1.338, Cl4 1.724, H9 1.078
Cl4: C3 1.724
C5: C2 1.479, C6 1.510, C7 1.500, H10 1.081
C6: C5 1.510, C7 1.500, H11 1.081, H12 1.079
C7: C5 1.500, C6 1.500, H13 1.079, H14 1.079

Double bond: C2=C3

C2=C3 E: S1 and Cl4 on opposite sides

SMILES: S/C(=C/Cl)C1CC1

16
C4H7NO2S2
N -1.457 -2.098 -0.796
C -2.052 -0.891 -0.931
O -2.977 -0.671 -1.685
C -1.533 0.209 -0.006
C -0.033 0.257 0.165
O 0.641 -0.704 0.471
S 0.644 1.857 -0.097
C 2.375 1.490 0.253
S 2.805 1.317 1.995
H -1.737 -2.825 -1.427
H -0.607 -2.182 -0.265
H -1.919 1.154 -0.379
H -1.955 0.034 0.986
H 2.647 0.593 -0.296
H 2.942 2.334 -0.132
H 2.215 0.127 2.148

Bonds of each atom but hydrogen, with their lengths:
N1: C2 1.352, H10 1.003, H11 1.006
C2: N1 1.352, O3 1.213, C4 1.528
O3: C2 1.213
C4: C2 1.528, C5 1.510, H12 1.087, H13 1.092
C5: C4 1.510, O6 1.213, S7 1.757
O6: C5 1.213
S7: C5 1.757, C8 1.804
C8: S7 1.804, S9 1.803, H14 1.086, H15 1.087
S9: C8 1.803, H16 1.337

Double bonds: C2=O3, C5=O6

SMILES: NC(=O)CC(=O)SCS

17
C5H4F6O2
F 1.560 -1.055 3.284
C 2.081 -0.311 2.312
F 3.226 -0.884 1.923
F 2.372 0.883 2.820
C 1.158 -0.208 1.122
O -0.030 0.396 1.559
C -0.981 0.562 0.608
C -0.884 0.209 -0.671
O -1.983 0.473 -1.485
C -1.844 0.095 -2.768
F -2.952 0.404 -3.405
F -1.631 -1.218 -2.887
F -0.819 0.706 -3.366
H 0.977 -1.215 0.741
H 1.654 0.392 0.357
H -1.871 1.031 0.997
H -0.037 -0.262 -1.142

Bonds of each atom but hydrogen, with their lengths:
F1: C2 1.330
C2: F1 1.330, F3 1.338, F4 1.330, C5 1.510
F3: C2 1.338
F4: C2 1.330
C5: C2 1.510, O6 1.403, H14 1.092, H15 1.091
O6: C5 1.403, C7 1.355
C7: O6 1.355, C8 1.330, H16 1.079
C8: C7 1.330, O9 1.393, H17 1.078
O9: C8 1.393, C10 1.345
C10: O9 1.345, F11 1.315, F12 1.335, F13 1.335
F11: C10 1.315
F12: C10 1.335
F13: C10 1.335

Double bond: C7=C8

C7=C8 E: O6 and O9 on opposite sides

SMILES: FC(F)(F)CO/C=C/OC(F)(F)F

23
C9H8F2N2O2
O 0.569 2.668 -4.195
N 0.076 1.571 -3.977
O -0.238 0.764 -4.838
C -0.155 1.197 -2.576
C -0.726 -0.036 -2.299
C -0.943 -0.382 -0.974
C -0.591 0.493 0.056
C -0.839 0.110 1.491
N -0.282 -1.207 1.764
C 0.546 -1.296 2.715
C 1.151 -2.628 3.030
F 2.502 -2.539 2.950
F 0.851 -2.966 4.310
C -0.011 1.720 -0.257
C 0.209 2.085 -1.580
H -0.990 -0.697 -3.108
H -1.378 -1.341 -0.731
H -0.436 0.877 2.160
H -1.915 0.043 1.663
H 0.866 -0.457 3.340
H 0.801 -3.410 2.360
H 0.274 2.397 0.537
H 0.658 3.031 -1.842

Bonds of each atom but hydrogen, with their lengths:
O1: N2 1.222
N2: O1 1.222, O3 1.221, C4 1.468
O3: N2 1.221
C4: N2 1.468, C5 1.387, C15 1.383
C5: C4 1.387, C6 1.387, H16 1.078
C6: C5 1.387, C7 1.397, H17 1.081
C7: C6 1.397, C8 1.506, C14 1.393
C8: C7 1.506, N9 1.456, H18 1.095, H19 1.092
N9: C8 1.456, C10 1.264
C10: N9 1.264, C11 1.496, H20 1.094
C11: C10 1.496, F12 1.356, F13 1.357, H21 1.088
F12: C11 1.356
F13: C11 1.357
C14: C7 1.393, C15 1.390, H22 1.082
C15: C4 1.383, C14 1.390, H23 1.079

Double bonds: O1=N2, N9=C10
Aromatic bonds: C4:C5, C4:C15, C5:C6, C6:C7, C7:C14, C14:C15

N9=C10 E: C8 and C11 on opposite sides

SMILES: O=[N+]([O-])c1ccc(C/N=C/C(F)F)cc1

24
C7H12O3S2
C -0.936 -0.950 -2.793
C -1.839 -0.274 -2.087
C -1.766 -0.078 -0.619
O -0.615 -0.686 -0.079
C -0.596 -0.827 1.265
C 0.558 -0.972 1.918
S 2.082 -0.827 1.014
C 3.141 -1.061 2.443
O 2.237 0.592 0.603
S -1.759 1.729 -0.174
C -0.256 2.171 -1.032
O -2.910 2.310 -0.908
H -1.042 -1.049 -3.864
H -0.084 -1.416 -2.322
H -2.686 0.206 -2.559
H -2.672 -0.447 -0.127
H -1.558 -0.825 1.767
H 0.567 -1.115 2.989
H 4.166 -0.980 2.091
H 2.929 -0.276 3.166
H 2.964 -2.049 2.864
H -0.142 3.241 -0.882
H -0.365 1.943 -2.090
H 0.583 1.635 -0.583

Bonds of each atom but hydrogen, with their lengths:
C1: C2 1.331, H13 1.081, H14 1.079
C2: C1 1.331, C3 1.483, H15 1.082
C3: C2 1.483, O4 1.409, S10 1.861, H16 1.095
O4: C3 1.409, C5 1.352
C5: O4 1.352, C6 1.334, H17 1.085
C6: C5 1.334, S7 1.778, H18 1.081
S7: C6 1.778, C8 1.794, O9 1.485
C8: S7 1.794, H19 1.087, H20 1.088, H21 1.088
O9: S7 1.485
S10: C3 1.861, C11 1.786, O12 1.484
C11: S10 1.786, H22 1.086, H23 1.088, H24 1.092
O12: S10 1.484

Double bonds: C1=C2, C5=C6, S7=O9, S10=O12

C3 [C@@H]: H16, O4, S10 clockwise seen from C2
C5=C6 Z: O4 and S7 on the same side

SMILES: C=C[C@@H](O/C=C\[S@](C)=O)[S@@](C)=O